# Conformers (calculated, isolated molecules, atoms numbered as in the SMILES, hydrogens last, ±0.1 kcal/mol)

## CC(C)(C)CS(C)(=O)=O

conformer: shape, relative energy (kcal/mol)
1: C1-C2-C5-S6 180°; C2-C5-S6-C7 180°, 0.00
2: C1-C2-C5-S6 71°; C2-C5-S6-C7 86°, 0.23
3: C1-C2-C5-S6 164°; C2-C5-S6-C7 58°, 1.71

## C#CC(=N)CCl

1: C2-C3-C5-Cl6 -180°, 0.00
2: C2-C3-C5-Cl6 61°, 0.09

## c1cnc(CS[C@@H]2COC[C@@]34CNCS[C@H]3C[C@@H]24)nn1

1: N3-C4-C5-S6 86°; C4-C5-S6-C7 73°; C5-S6-C7-C8 -178°, 0.00
2: N3-C4-C5-S6 80°; C4-C5-S6-C7 -81°; C5-S6-C7-C8 -80°, 0.54
3: N3-C4-C5-S6 74°; C4-C5-S6-C7 69°; C5-S6-C7-C8 47°, 0.78
4: N3-C4-C5-S6 -95°; C4-C5-S6-C7 57°; C5-S6-C7-C8 -96°, 0.92
5: N3-C4-C5-S6 -107°; C4-C5-S6-C7 64°; C5-S6-C7-C8 46°, 1.86

## c1cnc(CS[C@@H]2COC[C@]34CNCS[C@@H]3C[C@@H]24)nn1

1: N3-C4-C5-S6 -85°; C4-C5-S6-C7 -64°; C5-S6-C7-C8 -63°; S6 on C7 equatorial; C12 on C11 axial; C16 on C11 equatorial; C17 on C18 equatorial; C10 on C11 axial; C18 on C11 equatorial; C17 on C16 equatorial, 0.00
2: N3-C4-C5-S6 -91°; C4-C5-S6-C7 63°; C5-S6-C7-C8 178°; S6 on C7 equatorial; C12 on C11 axial; C16 on C11 equatorial; C17 on C18 equatorial; C10 on C11 axial; C18 on C11 equatorial; C17 on C16 equatorial, 0.16
3: N3-C4-C5-S6 66°; C4-C5-S6-C7 76°; C5-S6-C7-C8 63°; S6 on C7 equatorial; C12 on C11 axial; C16 on C11 equatorial; C17 on C18 equatorial; C10 on C11 axial; C18 on C11 equatorial; C17 on C16 equatorial, 0.43
4: N3-C4-C5-S6 91°; C4-C5-S6-C7 -63°; C5-S6-C7-C8 -63°; S6 on C7 equatorial; C12 on C11 axial; C16 on C11 equatorial; C17 on C18 equatorial; C10 on C11 axial; C18 on C11 equatorial; C17 on C16 equatorial, 0.60
5: N3-C4-C5-S6 79°; C4-C5-S6-C7 60°; C5-S6-C7-C8 -99°, 1.79

## c1cnc(CS[C@@H]2COC[C@]34CNCS[C@H]3C[C@@H]24)nn1

1: N3-C4-C5-S6 -89°; C4-C5-S6-C7 67°; C5-S6-C7-C8 -178°, 0.00
2: N3-C4-C5-S6 88°; C4-C5-S6-C7 -63°; C5-S6-C7-C8 -64°, 0.42
3: N3-C4-C5-S6 107°; C4-C5-S6-C7 -74°; C5-S6-C7-C8 85°, 1.39
4: N3-C4-C5-S6 82°; C4-C5-S6-C7 65°; C5-S6-C7-C8 -178°, 1.44
5: N3-C4-C5-S6 -84°; C4-C5-S6-C7 -62°; C5-S6-C7-C8 -67°, 1.86

## COC/C=C/N(C)CC(C)=O

1: C1-O2-C3-C4 -70°; O2-C3-C4-C5 114°; C4-C5-N6-C7 -148°; C5-N6-C8-C9 74°; N6-C8-C9-C10 30°, 0.00
2: C1-O2-C3-C4 176°; O2-C3-C4-C5 109°; C4-C5-N6-C7 -147°; C5-N6-C8-C9 72°; N6-C8-C9-C10 28°, 0.11
3: C1-O2-C3-C4 -70°; O2-C3-C4-C5 111°; C4-C5-N6-C7 -5°; C5-N6-C8-C9 87°; N6-C8-C9-C10 -48°, 0.19
4: C1-O2-C3-C4 67°; O2-C3-C4-C5 102°; C4-C5-N6-C7 -147°; C5-N6-C8-C9 70°; N6-C8-C9-C10 33°, 0.37
5: C1-O2-C3-C4 -177°; O2-C3-C4-C5 -118°; C4-C5-N6-C7 -10°; C5-N6-C8-C9 -149°; N6-C8-C9-C10 38°, 0.81